## Electron affinities of radicals (calculated, gas phase, 298.15 K, from a machine-learned potential, ±0.02 eV)

radical	anion	electron affinity (eV)
COc1ccc(N(OC(F)(F)F)C([O])=O)cc1	COc1ccc(N(OC(F)(F)F)C(=O)[O-])cc1	4.216
CO[CH]C(=O)NO	CO[CH-]C(=O)NO	1.616
COCC(=O)[N]O	COCC(=O)[N-]O	2.582
COCC(=O)N[O]	COCC(=O)N[O-]	1.795
[CH2]S(=O)(=O)NC(C(=O)O)S(C)(=O)=O	[CH2-]S(=O)(=O)NC(C(=O)O)S(C)(=O)=O	3.012
CS(=O)(=O)[N]C(C(=O)O)S(C)(=O)=O	CS(=O)(=O)[N-]C(C(=O)O)S(C)(=O)=O	4.260
CS(=O)(=O)N[C](C(=O)O)S(C)(=O)=O	CS(=O)(=O)N[C-](C(=O)O)S(C)(=O)=O	3.361
CS(=O)(=O)NC(C([O])=O)S(C)(=O)=O	CS(=O)(=O)NC(C(=O)[O-])S(C)(=O)=O	4.900
[CH2]S(=O)(=O)C(NS(C)(=O)=O)C(=O)O	[CH2-]S(=O)(=O)C(NS(C)(=O)=O)C(=O)O	3.099
CN(C)C1CCC(OCC2=CC=C[N]2)CC(C(C)(C)C)C1	CN(C)C1CCC(OCc2ccc[n-]2)CC(C(C)(C)C)C1	2.462
[C]#CC1COC(=O)C1OC	[C-]#CC1COC(=O)C1OC	3.467
C#CC1COC(=O)[C]1OC	C#CC1COC(=O)[C-]1OC	1.636